**Electron affinities of radicals, calculated (gas phase, 298.15 K, machine-learned potential, ±0.6 kcal/mol)**

| radical | anion | electron affinity (kcal/mol) |
| --- | --- | --- |
| CCC(=O)[N]CC(C)C | CCC(=O)[N-]CC(C)C | 61.0 |
| O=C=N[CH]C=O | O=C=N[CH-]C=O | 48.3 |
| CCC1=C(C=O)C=N[N]1 | CCc1[n-]ncc1C=O | 83.4 |
| [O]CC(CCc1ccccc1)C(F)(F)F | [O-]CC(CCc1ccccc1)C(F)(F)F | 59.0 |
| FC(F)(F)C1CCCC(Cc2ccccc2)[N]1 | FC(F)(F)C1CCCC(Cc2ccccc2)[N-]1 | 37.9 |
| [CH2]S(=O)(=O)CNC(=O)c1cccc(N)c1 | [CH2-]S(=O)(=O)CNC(=O)c1cccc(N)c1 | 58.3 |
| CS(=O)(=O)[CH]NC(=O)c1cccc(N)c1 | CS(=O)(=O)[CH-]NC(=O)c1cccc(N)c1 | 46.7 |
| CS(=O)(=O)C[N]C(=O)c1cccc(N)c1 | CS(=O)(=O)C[N-]C(=O)c1cccc(N)c1 | 84.6 |
| CS(=O)(=O)CNC(=O)c1cccc([NH])c1 | CS(=O)(=O)CNC(=O)c1cccc([NH-])c1 | 52.4 |